Relaxed molecules, computed positions (Å). Atoms in the order of the SMILES, hydrogens last

C=C(C)C(=O)/C=C\[C@H](O)F:

Double bonds: C1=C2, C4=O5, C6=C7

Angles: C1–C2–C3 123°, C1–C2–C4 121°, C3–C2–C4 116°, C2–C4–O5 119°, C2–C4–C6 120°, O5–C4–C6 121°, C4–C6–C7 125°, C6–C7–C8 126°, C7–C8–O9 114°, C7–C8–F10 108°, O9–C8–F10 110°

C8 [C@H]: H18, O9, F10 anticlockwise seen from C7
C6=C7 Z: C4 and C8 on the same side

atom  x (Å)   y (Å)   z (Å)
C1    -0.892  -1.856  -1.299
C2    0.017   -0.879  -1.387
C3    1.108   -0.858  -2.412
C4    0.025   0.238   -0.408
O5    0.965   1.023   -0.403
C6    -1.121  0.408   0.520
C7    -1.024  0.852   1.778
C8    0.252   1.187   2.517
O9    0.919   2.270   2.022
F10   1.068   0.056   2.487
H11   -0.879  -2.688  -1.990
H12   -1.651  -1.866  -0.531
H13   2.082   -0.890  -1.928
H14   1.075   0.065   -2.989
H15   1.015   -1.704  -3.087
H16   -2.102  0.174   0.130
H17   -1.936  0.976   2.347
H18   0.045   1.383   3.566
H19   1.037   2.109   1.070

FC(F)(F)c1ccc(/C=N\C[C@H]2CO2)cc1:

Double bond: C9=N10
Aromatic bonds: C5:C6, C5:C16, C6:C7, C7:C8, C8:C15, C15:C16

Angles: F1–C2–F3 107°, F1–C2–F4 107°, F1–C2–C5 112°, F3–C2–F4 107°, F3–C2–C5 112°, F4–C2–C5 112°, C2–C5–C6 120°, C2–C5–C16 119°, C6–C5–C16 121°, C5–C6–C7 119°, C6–C7–C8 121°, C7–C8–C9 118°, C7–C8–C15 119°, C9–C8–C15 122°, C8–C9–N10 129°, C9–N10–C11 120°, N10–C11–C12 112°, C11–C12–C13 123°, C11–C12–O14 117°, C13–C12–O14 60°, C12–C13–O14 59°, C12–O14–C13 61°, C8–C15–C16 120°, C5–C16–C15 120°

C9=N10 Z: C8 and C11 on the same side

atom  x (Å)   y (Å)   z (Å)
F1    -0.327  5.065   -0.466
C2    0.565   4.092   -0.676
F3    1.631   4.370   0.088
F4    0.966   4.186   -1.948
C5    0.002   2.736   -0.366
C6    -1.046  2.607   0.537
C7    -1.537  1.343   0.836
C8    -0.971  0.205   0.260
C9    -1.547  -1.120  0.606
N10   -0.961  -2.179  1.000
C11   0.477   -2.193  1.188
C12   1.171   -3.037  0.151
C13   0.468   -4.008  -0.680
O14   0.885   -2.744  -1.217
C15   0.074   0.348   -0.656
C16   0.558   1.612   -0.969
H17   -1.481  3.484   0.992
H18   -2.364  1.239   1.525
H19   -2.632  -1.177  0.542
H20   0.929   -1.197  1.198
H21   0.667   -2.655  2.159
H22   2.226   -3.202  0.348
H23   -0.601  -4.113  -0.560
H24   1.006   -4.861  -1.068
H25   0.484   -0.528  -1.137
H26   1.357   1.724   -1.686

C=C(C)/C=C/[C@H]1C[C@H]1C#N:

Double bonds: C1=C2, C4=C5
Triple bond: C9#N10

Angles: C1–C2–C3 122°, C1–C2–C4 120°, C3–C2–C4 119°, C2–C4–C5 125°, C4–C5–C6 123°, C5–C6–C7 120°, C5–C6–C8 120°, C7–C6–C8 60°, C6–C7–C8 61°, C6–C8–C7 59°, C6–C8–C9 119°, C7–C8–C9 119°, C8–C9–N10 179°

C4=C5 E: C2 and C6 on opposite sides

atom  x (Å)   y (Å)   z (Å)
C1    -2.029  0.950   -2.578
C2    -1.525  0.244   -1.554
C3    -2.076  -1.098  -1.175
C4    -0.406  0.783   -0.786
C5    0.172   0.172   0.256
C6    1.303   0.748   1.000
C7    1.440   0.501   2.473
C8    2.404   -0.168  1.526
C9    2.282   -1.584  1.308
N10   2.158   -2.721  1.129
H11   -2.853  0.576   -3.167
H12   -1.621  1.916   -2.843
H13   -2.452  -1.091  -0.152
H14   -1.304  -1.866  -1.232
H15   -2.892  -1.379  -1.837
H16   -0.030  1.750   -1.105
H17   -0.184  -0.797  0.586
H18   1.661   1.701   0.636
H19   0.699   -0.131  2.937
H20   1.836   1.290   3.092
H21   3.415   0.207   1.486